Geometry, computed (isolated molecules, Å, at the energy minimum)

19
C8H9NO
N 0.70 -0.71 2.89
H -1.56 -0.55 -1.34
H 1.58 0.70 -2.97
H 0.39 -2.67 2.36
C -1.17 0.34 -0.86
H 0.91 1.31 3.20
C -0.06 0.94 1.32
H -0.70 -2.17 0.20
C -0.35 -1.36 0.83
H -0.16 1.99 1.07
C 0.82 0.11 -2.47
C -0.53 -0.04 0.45
H 1.28 -0.57 -1.75
H -1.98 1.05 -0.69
H 0.28 -0.50 -3.19
C 0.26 -1.65 2.05
C 0.54 0.56 2.51
O -0.11 2.22 -1.86
C -0.15 1.02 -1.76
SMILES: CC(=O)Cc1ccncc1

21
C5H10BNO4
H -2.11 0.54 1.56
C -0.50 0.78 0.15
H -0.16 -0.05 -2.59
C 0.70 -1.55 -1.52
H 1.27 1.63 1.66
B -0.31 1.26 2.68
H -1.44 -1.10 -0.15
O 1.01 1.54 2.59
O -0.89 1.06 3.89
O 0.75 -2.13 -0.46
C -1.24 1.17 1.39
N -0.32 -0.69 -1.83
H -1.62 2.19 1.23
C 1.74 -1.73 -2.60
O 0.58 1.26 -0.14
H -0.26 1.16 4.60
H -2.08 0.20 -1.16
H 2.11 -2.75 -2.56
H 2.57 -1.05 -2.39
H 1.35 -1.51 -3.59
C -1.16 -0.24 -0.76
SMILES: CC(=O)NCC(=O)CB(O)O

20
C6H9NO4
H 0.73 1.41 1.23
O 3.86 -1.35 -0.63
O -1.58 -1.20 -0.10
O 0.19 1.20 -1.53
O 3.12 0.33 0.66
H 0.45 -0.33 1.31
H -3.86 0.09 -0.75
N -1.23 0.80 0.85
H -1.57 1.74 0.96
C 2.93 -0.46 -0.23
C 0.20 0.58 0.77
H 1.22 -1.56 -0.82
C -2.04 -0.14 0.31
H 4.64 -1.20 -0.07
H 1.90 -0.54 -2.09
C 0.65 0.48 -0.69
C 1.67 -0.59 -1.03
H -3.74 1.16 0.67
C -3.51 0.17 0.28
H -4.04 -0.58 0.87
SMILES: CC(=O)NCC(=O)CC(=O)O